Bonds broken and formed (calculated, gas phase, 298.15 K, bond dissociation enthalpies in kcal/mol, from a machine-learned potential, ±0.5 kcal/mol):

N#Cc1cnc(C(=O)O)nc1 + hydrogen ([H][H]) -> N#Cc1cncnc1 + formic acid (O=CO): ΔH -6.6 kcal/mol
  broken: C-C in N#Cc1cnc(C(=O)O)nc1 97.6, H-H in hydrogen ([H][H]) 104.1
  formed: C-H in N#Cc1cncnc1 109.9, C-H in formic acid (O=CO) 98.4

N#Cc1cnc(S)nc1 + hydrogen peroxide (OO) -> Oc1cnc(S)nc1 + N#CO: ΔH -45.0 kcal/mol
  broken: C-C in N#Cc1cnc(S)nc1 133.6, O-O in hydrogen peroxide (OO) 50.1
  formed: C-O in Oc1cnc(S)nc1 111.1, C-O in N#CO 117.6